## Calculated deprotonation enthalpies (isolated molecules, 298.15 K, machine-learned potential, ±0.5 kcal/mol)

### NCC1CCCC(F)C1

ion formed: atom; deprotonation enthalpy (kcal/mol)
- [NH-]CC1CCCC(F)C1: N; 390.1

### O=C1CC(C(F)(F)F)CN1O

- O=C1CC(C(F)(F)F)CN1[O-]: O; 348.7
- O=C1[CH-]C(C(F)(F)F)CN1O: C; 352.5